Computed positions (Å), relaxed molecules. Atoms in the order of the SMILES, hydrogens last

CC(C)/C=N\C(=O)CCO:

C4=N5 Z: C2 and C6 on the same side

C1: at (1.852, -1.811, 0.154)
C2: at (1.295, -0.473, 0.644)
C3: at (2.334, 0.295, 1.453)
C4: at (0.077, -0.738, 1.484)
N5: at (-1.138, -0.647, 1.126)
C6: at (-1.469, -0.281, -0.182)
O7: at (-1.432, -1.073, -1.102)
C8: at (-1.956, 1.139, -0.330)
C9: at (-2.377, 1.448, -1.755)
O10: at (-1.301, 1.310, -2.662)
H11: at (2.755, -1.647, -0.434)
H12: at (2.113, -2.450, 0.999)
H13: at (1.121, -2.332, -0.460)
H14: at (0.999, 0.118, -0.226)
H15: at (3.219, 0.484, 0.849)
H16: at (1.946, 1.253, 1.799)
H17: at (2.641, -0.282, 2.327)
H18: at (0.263, -1.066, 2.507)
H19: at (-1.144, 1.803, -0.020)
H20: at (-2.777, 1.295, 0.372)
H21: at (-2.709, 2.482, -1.823)
H22: at (-3.210, 0.803, -2.041)
H23: at (-1.099, 0.370, -2.685)

C[Si](C)(C)[C@H](N)C(=O)NCO:

C5 [C@H]: H21, N6, C7 anticlockwise seen from Si2

C1: at (2.116, -1.508, 0.348)
Si2: at (0.377, -1.030, 0.799)
C3: at (-0.861, -1.679, -0.431)
C4: at (-0.043, -1.641, 2.517)
C5: at (0.255, 0.879, 0.838)
N6: at (-0.997, 1.303, 1.473)
C7: at (0.345, 1.357, -0.587)
O8: at (1.398, 1.316, -1.221)
N9: at (-0.810, 1.781, -1.150)
C10: at (-0.826, 2.046, -2.569)
O11: at (-0.499, 0.918, -3.339)
H12: at (2.401, -1.051, -0.599)
H13: at (2.825, -1.174, 1.106)
H14: at (2.207, -2.593, 0.256)
H15: at (-0.671, -1.298, -1.435)
H16: at (-1.875, -1.387, -0.152)
H17: at (-0.826, -2.769, -0.471)
H18: at (0.588, -1.175, 3.275)
H19: at (0.121, -2.719, 2.573)
H20: at (-1.086, -1.462, 2.779)
H21: at (1.160, 1.248, 1.336)
H22: at (-0.963, 2.285, 1.718)
H23: at (-1.157, 0.793, 2.330)
H24: at (-1.655, 1.608, -0.631)
H25: at (-0.128, 2.858, -2.770)
H26: at (-1.831, 2.349, -2.848)
H27: at (0.430, 0.744, -3.146)